# Conformers (computed, isolated molecules, atoms numbered as in the SMILES, hydrogens last, machine-learned potential, ±0.4 kJ/mol)

## CC(=O)ONC(=S)NN(C)C

conformer,shape,energy above the lowest (kJ/mol)
1,C1-C2-O4-N5 -172°; C2-O4-N5-C6 75°; O4-N5-C6-S7 22°; N5-C6-N8-N9 25°; C6-N8-N9-C10 -140°,0.0
2,C1-C2-O4-N5 -170°; C2-O4-N5-C6 95°; O4-N5-C6-S7 -19°; N5-C6-N8-N9 12°; C6-N8-N9-C10 88°,8.7
3,C1-C2-O4-N5 -176°; C2-O4-N5-C6 -125°; O4-N5-C6-S7 160°; N5-C6-N8-N9 -173°; C6-N8-N9-C10 -66°; hydrogen bond N5-H···O3 2.03 Å,15.0
4,C1-C2-O4-N5 180°; C2-O4-N5-C6 -112°; O4-N5-C6-S7 159°; N5-C6-N8-N9 -169°; C6-N8-N9-C10 87°,17.5
5,C1-C2-O4-N5 14°; C2-O4-N5-C6 118°; O4-N5-C6-S7 140°; N5-C6-N8-N9 -19°; C6-N8-N9-C10 -110°,18.3

## CC(=O)ONC(=S)Nc1ccc(C#N)cc1

conformer,shape,energy above the lowest (kJ/mol)
1,C1-C2-O4-N5 -177°; C2-O4-N5-C6 -120°; O4-N5-C6-S7 157°; N5-C6-N8-C9 -177°; C6-N8-C9-C10 11°; hydrogen bond N5-H···O3 2.04 Å,0.0
2,C1-C2-O4-N5 -179°; C2-O4-N5-C6 114°; O4-N5-C6-S7 -159°; N5-C6-N8-C9 175°; C6-N8-C9-C10 -172°,0.3
3,C1-C2-O4-N5 -165°; C2-O4-N5-C6 -98°; O4-N5-C6-S7 -127°; N5-C6-N8-C9 -178°; C6-N8-C9-C10 -169°; hydrogen bond N8-H···O3 1.89 Å,0.8
4,C1-C2-O4-N5 -169°; C2-O4-N5-C6 -96°; O4-N5-C6-S7 -126°; N5-C6-N8-C9 -177°; C6-N8-C9-C10 13°; hydrogen bond N8-H···O3 1.90 Å,1.8
5,C1-C2-O4-N5 -176°; C2-O4-N5-C6 -130°; O4-N5-C6-S7 144°; N5-C6-N8-C9 -22°; C6-N8-C9-C10 -21°; hydrogen bond N5-H···O3 2.01 Å,8.3

## CC(C)(C)NC(=S)NC1CCC1

conformer,shape,energy above the lowest (kJ/mol)
1,C1-C2-N5-C6 -62°; C2-N5-C6-S7 -1°; N5-C6-N8-C9 -4°; C6-N8-C9-C10 -71°,0.0
2,C1-C2-N5-C6 57°; C2-N5-C6-S7 -175°; N5-C6-N8-C9 177°; C6-N8-C9-C10 -82°,2.4
3,C1-C2-N5-C6 -62°; C2-N5-C6-S7 -1°; N5-C6-N8-C9 174°; C6-N8-C9-C10 175°,3.3
4,C1-C2-N5-C6 62°; C2-N5-C6-S7 1°; N5-C6-N8-C9 -4°; C6-N8-C9-C10 174°,4.5
5,C1-C2-N5-C6 -57°; C2-N5-C6-S7 173°; N5-C6-N8-C9 -178°; C6-N8-C9-C10 -79°,8.3

## CC(C)(C)NC(=S)NCC#N

conformer,shape,energy above the lowest (kJ/mol)
1,C1-C2-N5-C6 -177°; C2-N5-C6-S7 177°; N5-C6-N8-C9 -177°; C6-N8-C9-C10 -176°,0.0
2,C1-C2-N5-C6 -180°; C2-N5-C6-S7 -2°; N5-C6-N8-C9 173°; C6-N8-C9-C10 178°,0.5
3,C1-C2-N5-C6 -180°; C2-N5-C6-S7 -3°; N5-C6-N8-C9 169°; C6-N8-C9-C10 -81°,1.3
4,C1-C2-N5-C6 -58°; C2-N5-C6-S7 175°; N5-C6-N8-C9 -170°; C6-N8-C9-C10 87°,2.3
5,C1-C2-N5-C6 -180°; C2-N5-C6-S7 -4°; N5-C6-N8-C9 26°; C6-N8-C9-C10 -80°,4.1

## CC(C)(C)NC(=S)NCO

conformer,shape,energy above the lowest (kJ/mol)
1,C1-C2-N5-C6 171°; C2-N5-C6-S7 -167°; N5-C6-N8-C9 175°; C6-N8-C9-O10 -68°; N8-C9-O10-H24 69°,0.0
2,C1-C2-N5-C6 61°; C2-N5-C6-S7 2°; N5-C6-N8-C9 176°; C6-N8-C9-O10 -69°; N8-C9-O10-H24 69°,0.4
3,C1-C2-N5-C6 -179°; C2-N5-C6-S7 0°; N5-C6-N8-C9 -24°; C6-N8-C9-O10 76°; N8-C9-O10-H24 55°; hydrogen bond N5-H···O10 2.10 Å,4.1

## CC(C)(C)NC(=S)NOC(F)(F)F

conformer,shape,energy above the lowest (kJ/mol)
1,C1-C2-N5-C6 -179°; C2-N5-C6-S7 -2°; N5-C6-N8-O9 28°; C6-N8-O9-C10 -127°; N8-O9-C10-F11 -59°,0.0
2,C1-C2-N5-C6 -60°; C2-N5-C6-S7 -3°; N5-C6-N8-O9 -28°; C6-N8-O9-C10 -86°; N8-O9-C10-F11 62°,11.1
3,C1-C2-N5-C6 63°; C2-N5-C6-S7 0°; N5-C6-N8-O9 -172°; C6-N8-O9-C10 -118°; N8-O9-C10-F11 178°,29.2